**Conformers of OB(O)C1C=CCC=C1 (computed, gas phase, atoms numbered as in the SMILES, hydrogens last, machine-learned potential, ±0.004 eV)**

conformer	shape	energy above the lowest (eV)
1	H10-O1-B2-O3 180°; O1-B2-O3-H11 1°; O1-B2-C4-C5 -98°	0.000
2	H10-O1-B2-O3 0°; O1-B2-O3-H11 0°; O1-B2-C4-C5 26°	0.206